Conformers of CCO[C@@]1(S(N)(=O)=O)CCc2c(OC)nc(C)nc2[C@@H]1S (computed, isolated molecules, atoms numbered as in the SMILES, hydrogens last, ±0.004 eV):

| conformer | shape | relative energy (eV) |
| --- | --- | --- |
| 1 | C1-C2-O3-C4 171°; C2-O3-C4-S5 -80°; O3-C4-S5-N6 -37°; C4-S5-N6-H27 65°; C11-C12-O13-C14 -178° | 0.000 |
| 2 | C1-C2-O3-C4 148°; C2-O3-C4-S5 -79°; O3-C4-S5-N6 -71°; C4-S5-N6-H27 -102°; C11-C12-O13-C14 180° | 0.016 |
| 3 | C1-C2-O3-C4 -168°; C2-O3-C4-S5 78°; O3-C4-S5-N6 163°; C4-S5-N6-H27 -126°; C11-C12-O13-C14 180° | 0.028 |
| 4 | C1-C2-O3-C4 -150°; C2-O3-C4-S5 -76°; O3-C4-S5-N6 166°; C4-S5-N6-H27 -139°; C11-C12-O13-C14 180° | 0.075 |
| 5 | C1-C2-O3-C4 141°; C2-O3-C4-S5 -82°; O3-C4-S5-N6 164°; C4-S5-N6-H27 -140°; C11-C12-O13-C14 180° | 0.085 |